# Reaction thermochemistry, calculated (gas phase, 298.15 K, machine-learned potential, ±0.03 eV)

{"reaction": "CP(C)c1cc(SC(Cl)CCO)cc(C(F)F)c1 + hydrogen peroxide, OO = CP(C)c1cc(C(F)F)cc(S(=O)C(Cl)CCO)c1 + water, O", "type": "oxidation of the sulfur atom with hydrogen peroxide", "heat_of_reaction_ev": -2.233, "delta_g_ev": -2.136, "log10_k": 36.1}
{"reaction": "C=C(C)C1CCC1C1CO1 + hydrogen bromide, Br = CC(C)(Br)C1CCC1C1CO1", "type": "addition of hydrogen bromide to the C=C bond", "heat_of_reaction_ev": -0.843, "delta_g_ev": -0.353, "log10_k": 6.0}
{"reaction": "C#CCNC(=O)NCCC + methane, C = C#CCNC(=O)NCC + ethane, CC", "type": "exchange of groups with methane", "heat_of_reaction_ev": 0.119, "delta_g_ev": 0.085, "log10_k": -1.4}
{"reaction": "CC(=O)Nc1cscc1C#N + water, O = CC(=O)Nc1cscc1C(N)=O", "type": "addition of water to the C≡N bond", "heat_of_reaction_ev": -0.933, "delta_g_ev": -0.420, "log10_k": 7.1}
{"reaction": "O=C(O)CC(=O)C=CC1CO1 + water, O = O=C(O)CC(=O)C(O)CC1CO1", "type": "addition of water to the C=C bond", "heat_of_reaction_ev": -0.488, "delta_g_ev": 0.027, "log10_k": -0.5}
{"reaction": "Sc1ccncc1OCc1snc2c1CCC2 + methane, C = COc1cnccc1S + Cc1snc2c1CCC2", "type": "exchange of groups with methane", "heat_of_reaction_ev": 0.192, "delta_g_ev": 0.009, "log10_k": -0.1}